## Enthalpies of homolysis, computed (gas phase, 298.15 K, some bonds left out, from a machine-learned potential, ±2 kJ/mol)

### NC(C(=O)O)C(=O)OCCl

bond: radicals formed | enthalpy of homolysis (kJ/mol)
C-O: NC([C]=O)C(=O)OCCl + hydroxyl radical, [OH] | 459
N-H: [NH]C(C(=O)O)C(=O)OCCl + hydrogen atom, [H] | 432
C-H: NC(C(=O)O)C(=O)O[CH]Cl + hydrogen atom, [H] | 414
C-O: NC([C]=O)C(=O)O + [O]CCl | 399
C-O: NC(C([O])=O)C(=O)O + [CH2]Cl | 361
C-Cl: [CH2]OC(=O)C(N)C(=O)O + chlorine atom, [Cl] | 341
C-N: amino radical, [NH2] + O=C(O)[CH]C(=O)OCCl | 329
C-C: N[CH]C(=O)O + O=[C]OCCl | 295
C-C: N[CH]C(=O)OCCl + O=[C]O | 292
C-H: N[C](C(=O)O)C(=O)OCCl + hydrogen atom, [H] | 292

### NC(C(=O)O)C(=O)OCO

C-O: NC([C]=O)C(=O)OCO + hydroxyl radical, [OH] | 459
O-H: NC(C(=O)O)C(=O)OC[O] + hydrogen atom, [H] | 449
N-H: [NH]C(C(=O)O)C(=O)OCO + hydrogen atom, [H] | 434
C-O: [CH2]OC(=O)C(N)C(=O)O + hydroxyl radical, [OH] | 423
C-O: NC([C]=O)C(=O)O + [O]CO | 416
C-H: NC(C(=O)O)C(=O)O[CH]O + hydrogen atom, [H] | 415
C-O: NC(C([O])=O)C(=O)O + [CH2]O | 396
C-N: amino radical, [NH2] + O=C(O)[CH]C(=O)OCO | 334
C-H: N[C](C(=O)O)C(=O)OCO + hydrogen atom, [H] | 317
C-C: N[CH]C(=O)O + O=[C]OCO | 301
C-C: N[CH]C(=O)OCO + O=[C]O | 293

### NC(C(=O)O)C(=O)OCS

C-O: NC([C]=O)C(=O)OCS + hydroxyl radical, [OH] | 459
N-H: [NH]C(C(=O)O)C(=O)OCS + hydrogen atom, [H] | 429
C-O: NC([C]=O)C(=O)O + [O]CS | 413
C-H: NC(C(=O)O)C(=O)O[CH]S + hydrogen atom, [H] | 402
S-H: NC(C(=O)O)C(=O)OC[S] + hydrogen atom, [H] | 363
C-O: NC(C([O])=O)C(=O)O + [CH2]S | 351
C-N: amino radical, [NH2] + O=C(O)[CH]C(=O)OCS | 329
C-H: N[C](C(=O)O)C(=O)OCS + hydrogen atom, [H] | 320
C-S: [CH2]OC(=O)C(N)C(=O)O + sulfanyl radical, [SH] | 310
C-C: N[CH]C(=O)O + O=[C]OCS | 297
C-C: N[CH]C(=O)OCS + O=[C]O | 290

### NC(C(=O)O)C(=O)OCc1ccccc1

C-H: NC(C(=O)O)C(=O)OCc1[c]cccc1 + hydrogen atom, [H] | 476
C-H: NC(C(=O)O)C(=O)OCc1c[c]ccc1 + hydrogen atom, [H] | 472
C-H: NC(C(=O)O)C(=O)OCc1cc[c]cc1 + hydrogen atom, [H] | 472
O-H: NC(C([O])=O)C(=O)OCc1ccccc1 + hydrogen atom, [H] | 465
C-O: NC([C]=O)C(=O)OCc1ccccc1 + hydroxyl radical, [OH] | 462
N-H: [NH]C(C(=O)O)C(=O)OCc1ccccc1 + hydrogen atom, [H] | 434
C-C: [CH2]OC(=O)C(N)C(=O)O + phenyl radical, [c]1ccccc1 | 433
C-O: NC([C]=O)C(=O)O + [O]Cc1ccccc1 | 424
C-H: NC(C(=O)O)C(=O)O[CH]c1ccccc1 + hydrogen atom, [H] | 367
C-N: amino radical, [NH2] + O=C(O)[CH]C(=O)OCc1ccccc1 | 333
C-O: NC(C([O])=O)C(=O)O + benzyl radical, [CH2]c1ccccc1 | 331
C-C: N[CH]C(=O)OCc1ccccc1 + O=[C]O | 301
C-C: N[CH]C(=O)O + O=[C]OCc1ccccc1 | 301
C-H: N[C](C(=O)O)C(=O)OCc1ccccc1 + hydrogen atom, [H] | 299

### NC(C(=O)OCC(=O)O)C1CC1

O-H: NC(C(=O)OCC([O])=O)C1CC1 + hydrogen atom, [H] | 465
C-H: NC(C(=O)OCC(=O)O)C1[CH]C1 + hydrogen atom, [H] | 457
C-O: NC(C(=O)OC[C]=O)C1CC1 + hydroxyl radical, [OH] | 457
C-H: NC([C]1CC1)C(=O)OCC(=O)O + hydrogen atom, [H] | 451
N-H: [NH]C(C(=O)OCC(=O)O)C1CC1 + hydrogen atom, [H] | 424
C-O: NC([C]=O)C1CC1 + [O]CC(=O)O | 422
C-H: NC(C(=O)O[CH]C(=O)O)C1CC1 + hydrogen atom, [H] | 393
C-C: [CH2]OC(=O)C(N)C1CC1 + O=[C]O | 377
C-C: N[CH]C1CC1 + O=[C]OCC(=O)O | 366
C-C: N[CH]C(=O)OCC(=O)O + [CH]1CC1 | 333
C-H: N[C](C(=O)OCC(=O)O)C1CC1 + hydrogen atom, [H] | 332
C-N: amino radical, [NH2] + O=C(O)COC(=O)[CH]C1CC1 | 322

### NC(C(=O)OCC(=O)O)c1ccccc1

C-H: NC(C(=O)OCC(=O)O)c1[c]cccc1 + hydrogen atom, [H] | 473
C-H: NC(C(=O)OCC(=O)O)c1c[c]ccc1 + hydrogen atom, [H] | 472
C-H: NC(C(=O)OCC(=O)O)c1cc[c]cc1 + hydrogen atom, [H] | 472
O-H: NC(C(=O)OCC([O])=O)c1ccccc1 + hydrogen atom, [H] | 465
C-O: NC(C(=O)OC[C]=O)c1ccccc1 + hydroxyl radical, [OH] | 457
N-H: [NH]C(C(=O)OCC(=O)O)c1ccccc1 + hydrogen atom, [H] | 424
C-O: NC([C]=O)c1ccccc1 + [O]CC(=O)O | 423
C-H: NC(C(=O)O[CH]C(=O)O)c1ccccc1 + hydrogen atom, [H] | 391
C-C: [CH2]OC(=O)C(N)c1ccccc1 + O=[C]O | 376
C-O: NC(C([O])=O)c1ccccc1 + [CH2]C(=O)O | 347
C-C: N[CH]C(=O)OCC(=O)O + phenyl radical, [c]1ccccc1 | 344
C-C: N[CH]c1ccccc1 + O=[C]OCC(=O)O | 316
C-H: N[C](C(=O)OCC(=O)O)c1ccccc1 + hydrogen atom, [H] | 309
C-N: amino radical, [NH2] + O=C(O)COC(=O)[CH]c1ccccc1 | 293

### NC(C(=O)OCC(F)(F)F)C1CC1

C-F: NC(C(=O)OC[C](F)F)C1CC1 + fluorine atom, [F] | 535
C-H: NC(C(=O)OCC(F)(F)F)C1[CH]C1 + hydrogen atom, [H] | 457
C-H: NC([C]1CC1)C(=O)OCC(F)(F)F + hydrogen atom, [H] | 451
N-H: [NH]C(C(=O)OCC(F)(F)F)C1CC1 + hydrogen atom, [H] | 426
C-H: NC(C(=O)O[CH]C(F)(F)F)C1CC1 + hydrogen atom, [H] | 419
C-O: NC([C]=O)C1CC1 + [O]CC(F)(F)F | 417
C-C: [CH2]OC(=O)C(N)C1CC1 + F[C](F)F | 404
C-C: N[CH]C1CC1 + O=[C]OCC(F)(F)F | 365
C-C: N[CH]C(=O)OCC(F)(F)F + [CH]1CC1 | 330
C-H: N[C](C(=O)OCC(F)(F)F)C1CC1 + hydrogen atom, [H] | 325
C-N: amino radical, [NH2] + O=C([CH]C1CC1)OCC(F)(F)F | 321

### NC(C(=O)OCC(F)(F)F)[N+](=O)[O-]

C-F: NC(C(=O)OC[C](F)F)[N+](=O)[O-] + fluorine atom, [F] | 527
N-H: [NH]C(C(=O)OCC(F)(F)F)[N+](=O)[O-] + hydrogen atom, [H] | 448
C-H: NC(C(=O)O[CH]C(F)(F)F)[N+](=O)[O-] + hydrogen atom, [H] | 421
C-O: NC([C]=O)[N+](=O)[O-] + [O]CC(F)(F)F | 419
C-C: [CH2]OC(=O)C(N)[N+](=O)[O-] + F[C](F)F | 399
C-O: NC(C([O])=O)[N+](=O)[O-] + [CH2]C(F)(F)F | 378
C-N: amino radical, [NH2] + O=C([CH][N+](=O)[O-])OCC(F)(F)F | 377
C-H: N[C](C(=O)OCC(F)(F)F)[N+](=O)[O-] + hydrogen atom, [H] | 339
C-C: N[CH][N+](=O)[O-] + O=[C]OCC(F)(F)F | 308
C-N: N[CH]C(=O)OCC(F)(F)F + O=[N+][O-] | 163